A distorted molecule, calculated positions (Å), displacements from the relaxed shape (Å), forces (eV/Å, ±0.009) and work on the way back, half of force times distance (eV). Atoms in the order of the SMILES, hydrogens last

O=C(O)C1=C[C@H](c2ccc([N+](=O)[O-])cc2)C1

25
positions, displacements, forces, work
O 1.962 4.147 -1.497 0.096 0.001 0.061 -3.405 0.530 -4.002 0.285
C 2.098 3.265 -0.699 -0.029 -0.129 -0.045 4.567 7.094 -2.270 0.473
O 3.212 3.438 -0.088 -0.135 0.123 -0.003 6.366 -2.032 4.105 0.561
C 1.248 2.496 -0.065 0.080 0.033 -0.014 -7.364 -7.033 3.820 0.437
C 1.286 1.543 0.937 0.049 -0.029 -0.014 -6.148 2.392 -5.188 0.149
C -0.244 1.048 0.774 -0.024 -0.121 -0.056 0.136 6.082 2.658 0.444
C -0.512 -0.265 0.310 0.013 -0.006 -0.184 -10.253 2.716 7.741 0.787
C -1.764 -0.928 0.900 -0.093 -0.056 -0.100 3.411 3.614 0.200 0.270
C -1.929 -2.241 0.684 0.058 -0.057 0.013 -10.598 4.594 7.530 0.389
C -1.208 -2.858 -0.087 -0.076 0.016 0.085 9.076 -7.127 -8.480 0.762
N -1.477 -4.249 -0.447 -0.025 0.014 0.077 -1.053 -4.730 -3.353 0.149
O -0.674 -4.912 -1.284 0.004 -0.059 -0.021 -2.028 2.855 3.191 0.122
O -2.585 -4.797 -0.153 -0.112 -0.052 -0.096 2.393 1.889 0.195 0.192
C -0.020 -2.394 -0.669 -0.038 -0.094 0.024 0.934 3.488 0.605 0.174
C 0.283 -0.945 -0.297 -0.031 0.043 0.056 5.585 -9.778 -6.886 0.490
C -0.271 2.201 -0.307 0.012 0.001 0.056 0.936 0.778 -1.186 0.027
H 3.987 3.938 -0.481 0.085 -0.017 0.065 -2.413 -0.724 -0.050 0.098
H 1.983 1.305 1.529 -0.047 0.052 -0.083 5.251 -2.158 4.460 0.365
H -1.021 1.416 1.668 -0.197 -0.072 -0.012 2.322 -1.193 -1.945 0.174
H -2.220 -0.310 1.696 0.105 0.009 0.036 -0.351 -0.774 -0.859 0.037
H -2.950 -2.642 1.073 -0.082 0.030 0.018 2.240 0.081 -0.549 0.096
H 0.702 -2.881 -1.373 0.046 -0.004 -0.031 -1.301 0.045 1.056 0.046
H 1.161 -0.497 -0.631 -0.047 0.029 0.116 1.664 0.221 -0.733 0.078
H -0.918 3.098 -0.258 0.044 0.060 -0.043 0.154 -0.656 0.581 0.029
H -0.434 1.776 -1.280 0.039 0.037 0.051 -0.125 -0.174 -0.641 0.022

Sum of the work: 6.657 eV. Energy above the relaxed shape: 6.430 eV